# Reaction thermochemistry, computed (gas phase, 298.15 K, machine-learned potential, ±0.03 eV)

reaction: type; heat of reaction (eV); Gibbs energy of reaction (eV)
C=COCc1ccco1 + ClCl → C=COC(Cl)c1ccco1 + Cl: chlorination of a saturated carbon; -1.267; -1.228
C=COCc1ccco1 + O → OCCOCc1ccco1: addition of water to the C=C bond; -0.307; 0.173
C=COCc1ccco1 + Br → BrCCOCc1ccco1: addition of hydrogen bromide to the C=C bond; -0.588; -0.115
C=COCc1ccco1 + Cl → ClCCOCc1ccco1: addition of hydrogen chloride to the C=C bond; -0.489; -0.046
C=COCc1ccco1 + Cl → CC(Cl)OCc1ccco1: addition of hydrogen chloride to the C=C bond; -0.837; -0.364
C=COCc1ccco1 + ClCl → C=COCc1cc(Cl)co1 + Cl: chlorination of the aromatic ring; -1.129; -1.112
C=COCc1ccco1 + [H][H] → CCOCc1ccco1: hydrogenation of the C=C bond; -1.207; -0.849
C=COCc1ccco1 + BrBr → BrCC(Br)OCc1ccco1: addition of bromine to the C=C bond; -1.263; -0.756
O=C(C=CCCl)CO + Cl → O=C(CO)CC(Cl)CCl: addition of hydrogen chloride to the C=C bond; -0.598; -0.118
O=C(C=CCCl)CO + CN → CN=C(C=CCCl)CO + O: imine formation with methylamine; -0.054; -0.011
O=C(C=CCCl)CO + NO → OCC(C=CCCl)=NO + O: oxime formation; -0.405; -0.349
O=C(C=CCCl)CO + O → O=C(CO)CC(O)CCl: addition of water to the C=C bond; -0.523; -0.021
O=C(C=CCCl)CO + C → C=CCCl + CC(=O)CO: exchange of groups with methane; 0.218; 0.102
O=C(C=CCCl)CO + BrBr → O=C(CO)C(Br)C(Br)CCl: addition of bromine to the C=C bond; -1.055; -0.536
O=C(C=CCCl)CO + Br → O=C(CO)CC(Br)CCl: addition of hydrogen bromide to the C=C bond; -0.678; -0.196
O=C(C=CCCl)CO + C#N → N#CC(O)(C=CCCl)CO: addition of hydrogen cyanide to the carbonyl group; -0.363; 0.125
N#Cc1ccc(C#N)o1 + C → C#N + Cc1ccc(C#N)o1: exchange of groups with methane; 0.012; -0.034
N#Cc1ccc(C#N)o1 + ClCl → N#Cc1cc(Cl)c(C#N)o1 + Cl: chlorination of the aromatic ring; -1.035; -1.037
N#Cc1ccc(C#N)o1 + O → N#Cc1ccc(C(N)=O)o1: addition of water to the C≡N bond; -1.039; -0.578
N#Cc1ccc(C#N)o1 + O[N+](=O)[O-] → N#Cc1cc([N+](=O)[O-])c(C#N)o1 + O: nitration of the aromatic ring with nitric acid; -0.843; -0.809